# Conformers, computed (gas phase, atoms numbered as in the SMILES, hydrogens last, from a machine-learned potential, ±0.1 kcal/mol)

## CO/C(F)=C(/NNCO)c1nc(Oc2nnsn2)c(Cl)nc1CO

conformer: shape, relative energy (kcal/mol)
- 1: C1-O2-C3-F4 -70°; C3-C5-N6-N7 125°; C5-N6-N7-C8 169°; N6-N7-C8-O9 61°; N7-C8-O9-H32 -150°; hydrogen bond O24-H···N21 2.06 Å, 0.00
- 2: C1-O2-C3-F4 77°; C3-C5-N6-N7 14°; C5-N6-N7-C8 92°; N6-N7-C8-O9 -73°; N7-C8-O9-H32 -45°; hydrogen bond O24-H···O9 1.91 Å, 1.51
- 3: C1-O2-C3-F4 -70°; C3-C5-N6-N7 124°; C5-N6-N7-C8 164°; N6-N7-C8-O9 -179°; N7-C8-O9-H32 59°; hydrogen bond O24-H···N21 2.06 Å, 2.09
- 4: C1-O2-C3-F4 70°; C3-C5-N6-N7 -113°; C5-N6-N7-C8 169°; N6-N7-C8-O9 -71°; N7-C8-O9-H32 -57°, 2.18
- 5: C1-O2-C3-F4 71°; C3-C5-N6-N7 -128°; C5-N6-N7-C8 93°; N6-N7-C8-O9 -176°; N7-C8-O9-H32 55°, 2.52

## CO/C(F)=C(\NNCO)c1nc(Oc2nnsn2)c(Cl)nc1CO

- 1: C1-O2-C3-F4 -54°; C3-C5-N6-N7 123°; C5-N6-N7-C8 148°; N6-N7-C8-O9 59°; N7-C8-O9-H32 -86°; hydrogen bond O24-H···N21 2.13 Å, 0.00
- 2: C1-O2-C3-F4 61°; C3-C5-N6-N7 74°; C5-N6-N7-C8 -149°; N6-N7-C8-O9 73°; N7-C8-O9-H32 -52°; hydrogen bond O24-H···N21 2.19 Å, 2.43
- 3: C1-O2-C3-F4 52°; C3-C5-N6-N7 -130°; C5-N6-N7-C8 85°; N6-N7-C8-O9 -69°; N7-C8-O9-H32 -41°; hydrogen bond O9-H···N11 2.30 Å, 2.55
- 4: C1-O2-C3-F4 -96°; C3-C5-N6-N7 20°; C5-N6-N7-C8 74°; N6-N7-C8-O9 50°; N7-C8-O9-H32 -97°; hydrogen bond O9-H···O24 1.94 Å, 3.04
- 5: C1-O2-C3-F4 52°; C3-C5-N6-N7 124°; C5-N6-N7-C8 165°; N6-N7-C8-O9 -179°; N7-C8-O9-H32 58°; hydrogen bond O24-H···N21 2.06 Å, 4.27